Calculated forces (±0.009 eV/Å), one bond to hydrogen stretched or pressed. Atoms in the order of the SMILES, hydrogens last

molecule	bond	relaxed length (Å)	length (Å)	force on H, away from its neighbour (eV/Å)	energy above the relaxed shape (eV)
ClCO/C=C\C1CC1	C5–H12	1.082	0.954	6.561	0.372